Computed isomers of C5H7BrO3 (isolated molecules, 298.15 K, from a machine-learned potential, ±1.7 kJ/mol)

| isomer | relative enthalpy (kJ/mol) |
| --- | --- |
| O=C(Br)CC(=O)CCO | 0 |
| C=CCOC(=O)[C@H](O)Br | 41 |
| COCC(=O)CC(=O)Br | 50 |
| C=C[C@H](O)C(=O)OCBr | 53 |